Conformers, calculated (gas phase, atoms numbered as in the SMILES, hydrogens last, from a machine-learned potential, ±0.1 kcal/mol)

CC[C@@H]1CCS[C@@H](N(C)C)[C@@H]1N(C)c1ccccc1[C@H](C)CO:

{"conformer": "1", "shape": "C1-C2-C3-C4 -78°; S6-C7-N8-C9 56°; C7-C11-N12-C13 -68°; C11-N12-C14-C15 46°; C18-C19-C20-C21 63°; hydrogen bond O23-H···N8 1.95 Å", "energy_above_the_lowest_kcal_per_mol": 0.00}
{"conformer": "2", "shape": "C1-C2-C3-C4 -61°; S6-C7-N8-C9 -66°; C7-C11-N12-C13 82°; C11-N12-C14-C15 62°; C18-C19-C20-C21 68°", "energy_above_the_lowest_kcal_per_mol": 3.27}
{"conformer": "3", "shape": "C1-C2-C3-C4 -81°; S6-C7-N8-C9 -65°; C7-C11-N12-C13 164°; C11-N12-C14-C15 -118°; C18-C19-C20-C21 53°; C2 on C3 equatorial; N8 on C7 axial; N12 on C11 axial", "energy_above_the_lowest_kcal_per_mol": 4.00}
{"conformer": "4", "shape": "C1-C2-C3-C4 -174°; S6-C7-N8-C9 55°; C7-C11-N12-C13 59°; C11-N12-C14-C15 53°; C18-C19-C20-C21 69°", "energy_above_the_lowest_kcal_per_mol": 4.43}
{"conformer": "5", "shape": "C1-C2-C3-C4 -73°; S6-C7-N8-C9 -63°; C7-C11-N12-C13 -178°; C11-N12-C14-C15 -116°; C18-C19-C20-C21 62°", "energy_above_the_lowest_kcal_per_mol": 4.60}

CC[C@@H]1CCS[C@@H](N(C)C)[C@H]1N(C)c1ccccc1[C@@H](C)CO:

{"conformer": "1", "shape": "C1-C2-C3-C4 -75°; S6-C7-N8-C9 54°; C7-C11-N12-C13 88°; C11-N12-C14-C15 -47°; C18-C19-C20-C21 -50°; C2 on C3 equatorial; N8 on C7 axial; N12 on C11 equatorial", "energy_above_the_lowest_kcal_per_mol": 0.00}
{"conformer": "2", "shape": "C1-C2-C3-C4 -72°; S6-C7-N8-C9 61°; C7-C11-N12-C13 86°; C11-N12-C14-C15 -65°; C18-C19-C20-C21 -68°", "energy_above_the_lowest_kcal_per_mol": 3.59}
{"conformer": "3", "shape": "C1-C2-C3-C4 -60°; S6-C7-N8-C9 53°; C7-C11-N12-C13 85°; C11-N12-C14-C15 -117°; C18-C19-C20-C21 99°; C2 on C3 equatorial; N8 on C7 axial; N12 on C11 equatorial", "energy_above_the_lowest_kcal_per_mol": 4.42}
{"conformer": "4", "shape": "C1-C2-C3-C4 69°; S6-C7-N8-C9 -60°; C7-C11-N12-C13 -50°; C11-N12-C14-C15 43°; C18-C19-C20-C21 -63°", "energy_above_the_lowest_kcal_per_mol": 5.49}
{"conformer": "5", "shape": "C1-C2-C3-C4 -67°; S6-C7-N8-C9 175°; C7-C11-N12-C13 -44°; C11-N12-C14-C15 43°; C18-C19-C20-C21 128°; C2 on C3 equatorial; N8 on C7 axial; N12 on C11 equatorial", "energy_above_the_lowest_kcal_per_mol": 6.53}

CC[C@@H]1CCS[C@@H](N(C)C)[C@H]1N(C)c1ccccc1[C@H](C)CO:

{"conformer": "1", "shape": "C1-C2-C3-C4 -72°; S6-C7-N8-C9 59°; C7-C11-N12-C13 82°; C11-N12-C14-C15 104°; C18-C19-C20-C21 61°", "energy_above_the_lowest_kcal_per_mol": 0.00}
{"conformer": "2", "shape": "C1-C2-C3-C4 -73°; S6-C7-N8-C9 -70°; C7-C11-N12-C13 83°; C11-N12-C14-C15 -128°; C18-C19-C20-C21 66°", "energy_above_the_lowest_kcal_per_mol": 1.92}
{"conformer": "3", "shape": "C1-C2-C3-C4 -74°; S6-C7-N8-C9 -67°; C7-C11-N12-C13 -38°; C11-N12-C14-C15 41°; C18-C19-C20-C21 65°; C2 on C3 axial; N8 on C7 equatorial; N12 on C11 axial", "energy_above_the_lowest_kcal_per_mol": 2.34}
{"conformer": "4", "shape": "C1-C2-C3-C4 -60°; S6-C7-N8-C9 -72°; C7-C11-N12-C13 72°; C11-N12-C14-C15 -108°; C18-C19-C20-C21 58°", "energy_above_the_lowest_kcal_per_mol": 2.47}
{"conformer": "5", "shape": "C1-C2-C3-C4 -64°; S6-C7-N8-C9 -69°; C7-C11-N12-C13 74°; C11-N12-C14-C15 98°; C18-C19-C20-C21 61°", "energy_above_the_lowest_kcal_per_mol": 5.06}